## Reaction thermochemistry (calculated, isolated molecules, 298.15 K, ±0.03 eV)

| reaction | reaction enthalpy (eV) |
| --- | --- |
| C[Si](C)(C)C=CC=CC1CC1 + O -> C[Si](C)(C)C(O)CC=CC1CC1 | -0.065 |
| C[Si](C)(C)C=CC=CC=O + O -> C[Si](C)(C)C=CC=CC(O)O | -0.161 |
| C[Si](C)(C)C=CC=CCCl + BrBr -> C[Si](C)(C)C=CC(Br)C(Br)CCl | -1.102 |
| Cc1ccc(C=CC=CBr)cc1 + ClCl -> Cc1ccc(C=CC=CBr)cc1Cl + Cl | -1.309 |
| Cc1ccc(C=CC=CC=O)cc1 + BrBr -> Cc1ccc(C(Br)C(Br)C=CC=O)cc1 | -0.832 |
| Cc1ccc(C=CC=CF)cc1 + Cl -> Cc1ccc(CC(Cl)C=CF)cc1 | -0.331 |
| ClC=CC=Cc1ccc(Cl)cc1 + [H][H] -> ClC=CCCc1ccc(Cl)cc1 | -0.940 |
| Clc1ccc(C=CC=CBr)cc1 + C=CC=C -> Clc1ccc(C2CC=CCC2C=CBr)cc1 | -1.414 |
| FC(F)(F)C=CC=CC1CC1 + [H][H] -> CC(C)C=CC=CC(F)(F)F | -1.636 |
| FC(F)(F)C=CC=Cc1ccc(Cl)cc1 + C=C -> FC(F)(F)C1C=CC(c2ccc(Cl)cc2)CC1 | -1.685 |
| FC(F)(F)OC=CC=CCCl + O -> OC(C=CCCl)COC(F)(F)F | -0.289 |
| FC(F)(F)OC=CC=Cc1ccncc1 + C=CC=C -> FC(F)(F)OC=CC1CC=CCC1c1ccncc1 | -1.471 |